**Reaction enthalpies from bond strengths (computed, isolated molecules, 298.15 K, bond dissociation enthalpies in kJ/mol, from a machine-learned potential, ±2 kJ/mol)**

CS(=O)(=O)c1cccc(OCCl)c1 + water (O) -> CS(=O)(=O)c1cccc(OCO)c1 + hydrogen chloride (Cl): ΔH -0.4 kJ/mol
  broken: C-Cl in CS(=O)(=O)c1cccc(OCCl)c1 346.6, O-H in water (O) 496.4
  formed: C-O in CS(=O)(=O)c1cccc(OCO)c1 412.3, Cl-H in hydrogen chloride (Cl) 431.1

CS(=O)(=O)c1cccc(OCN)c1 + methane (C) -> methylamine (CN) + COc1cccc(S(C)(=O)=O)c1: ΔH 50.1 kJ/mol
  broken: N-C in CS(=O)(=O)c1cccc(OCN)c1 375.8, C-H in methane (C) 438.0
  formed: N-C in methylamine (CN) 352.4, C-H in COc1cccc(S(C)(=O)=O)c1 411.3